Calculated reaction thermochemistry (gas phase, 298.15 K, machine-learned potential, ±3 kJ/mol)

| reaction | type | heat of reaction (kJ/mol) | ΔG (kJ/mol) |
| --- | --- | --- | --- |
| CC(=O)c1nnns1 + chlorine, ClCl ⇌ O=C(CCl)c1nnns1 + hydrogen chloride, Cl | chlorination of a saturated carbon | -94.5 | -91.8 |
| C=CC(OC(C)=O)C(=O)OC + hydrogen bromide, Br ⇌ COC(=O)C(CCBr)OC(C)=O | addition of hydrogen bromide to the C=C bond | -75.6 | -31.9 |
| N#CC1COCC2CCOCNC12 + methane, C ⇌ hydrogen cyanide, C#N + CC1COCC2CCOCNC12 | exchange of groups with methane | 41.9 | 41.7 |
| OCCCC(F)CC(F)(F)F + methane, C ⇌ CCC(F)CCCO + fluoroform, FC(F)F | exchange of groups with methane | 31.8 | 27.3 |
| CN(C)CNCC(F)(F)F + chlorine, ClCl ⇌ CN(C)CNC(Cl)C(F)(F)F + hydrogen chloride, Cl | chlorination of a saturated carbon | -129.9 | -127.2 |
| COC(=O)c1cccc(CCCl)c1 + methane, C ⇌ chloroethane, CCCl + COC(=O)c1cccc(C)c1 | exchange of groups with methane | 10.3 | -0.9 |
| COC(=O)CNCS + water, O ⇌ methanol, CO + O=C(O)CNCS | hydrolysis of the C(=O)-O bond | 19.2 | 15.8 |
| CC(C)(C)CC(N)CCN + chlorine, ClCl ⇌ CC(C)(C)CC(N)CC(N)Cl + hydrogen chloride, Cl | chlorination of a saturated carbon | -155.1 | -151.7 |
| CCC1(O)CCC(Br)S1 + methane, C ⇌ ethane, CC + CC1(O)CCC(Br)S1 | exchange of groups with methane | 12.4 | 8.3 |
| COC(CS(C)=O)(OC)C1CO1 + water, O ⇌ COC(CS(C)=O)(OC)C(O)CO | opening of the epoxide with water | -94.7 | -47.2 |
| C=Cc1nc(C#N)cc(OC)n1 + water, O ⇌ COc1cc(C#N)nc(CCO)n1 | addition of water to the C=C bond | -37.0 | 10.9 |
| CC(=O)C(O)C1CC(C)(S)Nc2nc(NO)[nH]c21 + hydroxylamine, NO ⇌ CC(=NO)C(O)C1CC(C)(S)Nc2nc(NO)[nH]c21 + water, O | oxime formation | -45.2 | -37.0 |